# Reaction thermochemistry (computed, isolated molecules, 298.15 K, ±0.4 to 1 kcal/mol)

| reaction | type | ΔH (kcal/mol) | ΔG (kcal/mol) |
| --- | --- | --- | --- |
| CC(C)(C)c1cccc2cc(C3CC3)[nH]c12 + chlorine (ClCl) = CC(C)(C)c1cccc2cc(C3(Cl)CC3)[nH]c12 + hydrogen chloride (Cl) | chlorination of a saturated carbon | -29.3 | -28.3 |
| CC(C)(C)c1cccc2cc(C3CC3)[nH]c12 + nitric acid (O[N+](=O)[O-]) = CC(C)(C)c1cc([N+](=O)[O-])cc2cc(C3CC3)[nH]c12 + water (O) | nitration of the aromatic ring with nitric acid | -33.6 | -32.2 |
| CC(C)(C)c1cccc2cc(C3CC3)[nH]c12 + hydrogen ([H][H]) = CCCc1cc2cccc(C(C)(C)C)c2[nH]1 | opening of the three-membered ring with hydrogen | -36.2 | -28.2 |
| CC(C)(C)c1cccc2cc(C3CC3)[nH]c12 + methane (C) = ethane (CC) + CC(C)c1cccc2cc(C3CC3)[nH]c12 | exchange of groups with methane | 3.4 | 1.6 |
| O=C1C=CC=CC1C1CC1 + hydrogen ([H][H]) = CC(C)C1C=CC=CC1=O | opening of the three-membered ring with hydrogen | -38.2 | -30.1 |
| O=C1C=CC=CC1C1CC1 + methanol (CO) = COC1(O)C=CC=CC1C1CC1 | addition of methanol to the carbonyl group | -5.2 | 8.3 |
| O=C1C=CC=CC1C1CC1 + ethylene (C=C) = O=C1C2C=CC(CC2)C1C1CC1 | Diels-Alder reaction with ethylene | -30.5 | -16.8 |
| O=C1C=CC=CC1C1CC1 + hydrogen bromide (Br) = O=C1C=CCC(Br)C1C1CC1 | addition of hydrogen bromide to the C=C bond | -13.8 | -2.8 |
| C=CC1CC(=O)N(CN)C1 + hydrogen ([H][H]) = CCC1CC(=O)N(CN)C1 | hydrogenation of the C=C bond | -30.4 | -21.6 |
| C=CC1CC(=O)N(CN)C1 + water (O) = CC(O)C1CC(=O)N(CN)C1 | addition of water to the C=C bond | -12.3 | -0.9 |
| C=CC1CC(=O)N(CN)C1 + methane (C) = ethylene (C=C) + CC1CC(=O)N(CN)C1 | exchange of groups with methane | 4.9 | 4.1 |
| C=CC1CC(=O)N(CN)C1 + hydrogen chloride (Cl) = CC(Cl)C1CC(=O)N(CN)C1 | addition of hydrogen chloride to the C=C bond | -18.1 | -7.1 |
| C#CC1CC(C2CC2)OC1=O + methane (C) = acetylene (C#C) + CC1CC(C2CC2)OC1=O | exchange of groups with methane | 3.1 | 3.1 |
| C#CC1CC(C2CC2)OC1=O + chlorine (ClCl) = C#CC1CC(Cl)(C2CC2)OC1=O + hydrogen chloride (Cl) | chlorination of a saturated carbon | -32.7 | -31.7 |
| C#CC1CC(C2CC2)OC1=O + hydrogen ([H][H]) = C#CC1CC(CCC)OC1=O | opening of the three-membered ring with hydrogen | -36.4 | -28.6 |
| C#CC1CC(C2CC2)OC1=O + hydrogen ([H][H]) = C#CC1CC(C(C)C)OC1=O | opening of the three-membered ring with hydrogen | -38.1 | -30.1 |
| O=CCNCS + hydrogen cyanide (C#N) = N#CC(O)CNCS | addition of hydrogen cyanide to the carbonyl group | -14.1 | -2.9 |
| O=CCNCS + hydrogen ([H][H]) = OCCNCS | hydrogenation of the C=O bond | -19.3 | -10.4 |
| O=CCNCS + methylamine (CN) = CN=CCNCS + water (O) | imine formation with methylamine | -5.5 | -3.8 |
| O=CCNCS + methane (C) = formaldehyde (C=O) + CCNCS | exchange of groups with methane | 9.5 | 8.3 |
| ON=C(CCl)Cc1ccccc1 + chlorine (ClCl) = ON=C(CCl)Cc1ccc(Cl)cc1 + hydrogen chloride (Cl) | chlorination of the aromatic ring | -29.3 | -28.7 |
| ON=C(CCl)Cc1ccccc1 + chlorine (ClCl) = ON=C(Cc1ccccc1)C(Cl)Cl + hydrogen chloride (Cl) | chlorination of a saturated carbon | -24.6 | -23.5 |
| ON=C(CCl)Cc1ccccc1 + chlorine (ClCl) = ON=C(CCl)Cc1ccccc1Cl + hydrogen chloride (Cl) | chlorination of the aromatic ring | -29.7 | -28.7 |
| ON=C(CCl)Cc1ccccc1 + methane (C) = chloroethane (CCCl) + ON=CCc1ccccc1 | exchange of groups with methane | 6.0 | 3.2 |